One bond to hydrogen stretched or pressed, computed positions (pm) and forces (nN, ±0.014). Atoms in the order of the SMILES, hydrogens last

molecule       bond   relaxed length (pm)  length (pm)  force on H, away from its neighbour (nN)  energy above the relaxed shape (zJ)
C[C@@H]1COOO1  C1–H9  108.9                130.7        -6.413                                    86

C[C@@H]1COOO1

atom  x (pm)  y (pm)  z (pm)  Fx (nN)  Fy (nN)  Fz (nN)
C1    53.1    -96.2   89.9    2.778    -2.258   -4.103
C2    -0.2    38.1    46.0    0.227    -0.205   -0.402
C3    -92.5   28.1    -77.7   -0.049   -0.027   -0.013
O4    -32.5   113.4   -173.6  0.017    0.032    0.012
O5    106.5   98.1    -140.2  0.008    0.013    -0.009
O6    103.8   125.1   1.1     -0.024   0.035    0.020
H7    119.4   -85.2   175.4   0.185    -0.117   -0.212
H8    -29.1   -162.1  118.1   0.100    -0.166   -0.224
H9    119.2   -151.7  -8.2    -3.248   2.718    4.815
H10   -48.1   91.6    127.8   0.003    -0.047   0.076
H11   -192.9  66.1    -60.6   -0.007   0.021    0.014
H12   -95.8   -74.6   -114.3  0.010    0.003    0.026